# Conformers of CCOc1ccc(C(=O)[C@H]2[C@H](NC)N[C@H]3SCC[C@@H]23)c(Br)c1 (computed, isolated molecules, atoms numbered as in the SMILES, hydrogens last, ±0.1 kcal/mol)

| conformer | shape | energy above the lowest (kcal/mol) |
| --- | --- | --- |
| 1 | C1-C2-O3-C4 178°; C2-O3-C4-C5 1°; C6-C7-C8-O9 -32°; C7-C8-C10-C11 -171°; C10-C11-N12-C13 -44° | 0.00 |
| 2 | C1-C2-O3-C4 -78°; C2-O3-C4-C5 -4°; C6-C7-C8-O9 -42°; C7-C8-C10-C11 152°; C10-C11-N12-C13 73° | 0.06 |
| 3 | C1-C2-O3-C4 -180°; C2-O3-C4-C5 -179°; C6-C7-C8-O9 -154°; C7-C8-C10-C11 153°; C10-C11-N12-C13 -180° | 1.04 |
| 4 | C1-C2-O3-C4 -79°; C2-O3-C4-C5 177°; C6-C7-C8-O9 143°; C7-C8-C10-C11 174°; C10-C11-N12-C13 -177° | 1.10 |
| 5 | C1-C2-O3-C4 78°; C2-O3-C4-C5 -177°; C6-C7-C8-O9 143°; C7-C8-C10-C11 176°; C10-C11-N12-C13 172° | 1.86 |